Computed bond dissociation enthalpies (isolated molecules, 298.15 K, some bonds left out, ±2 kJ/mol):

**COC(CO)c1ccncc1**

bond: radicals formed | bond dissociation enthalpy (kJ/mol)
- C-C: CO[CH]c1ccncc1 + [CH2]O | 308
- C-O: methoxy radical (C[O]) + OC[CH]c1ccncc1 | 329
- C-O: methyl radical ([CH3]) + [O]C(CO)c1ccncc1 | 358
- C-H: CO[C](CO)c1ccncc1 + hydrogen atom ([H]) | 366
- C-H: COC([CH]O)c1ccncc1 + hydrogen atom ([H]) | 405
- C-H: [CH2]OC(CO)c1ccncc1 + hydrogen atom ([H]) | 407
- C-O: [CH2]C(OC)c1ccncc1 + hydroxyl radical ([OH]) | 407
- C-C: CO[CH]CO + [c]1ccncc1 | 419
- C-H: COC(CO)c1c[c]ncc1 + hydrogen atom ([H]) | 449
- O-H: COC(C[O])c1ccncc1 + hydrogen atom ([H]) | 451
- C-H: COC(CO)c1[c]cncc1 + hydrogen atom ([H]) | 477

**COC(CS)Cc1ccns1**

- C-C: CO[CH]CS + [CH2]c1ccns1 | 303
- C-S: [CH2]C(Cc1ccns1)OC + sulfanyl radical ([SH]) | 318
- C-C: CO[CH]Cc1ccns1 + [CH2]S | 338
- C-O: methyl radical ([CH3]) + [O]C(CS)Cc1ccns1 | 354
- C-O: methoxy radical (C[O]) + SC[CH]Cc1ccns1 | 359
- S-H: COC(C[S])Cc1ccns1 + hydrogen atom ([H]) | 365
- C-H: COC([CH]c1ccns1)CS + hydrogen atom ([H]) | 367
- C-H: COC([CH]S)Cc1ccns1 + hydrogen atom ([H]) | 388
- C-H: CO[C](CS)Cc1ccns1 + hydrogen atom ([H]) | 392
- C-H: [CH2]OC(CS)Cc1ccns1 + hydrogen atom ([H]) | 402
- C-C: [CH2]C(CS)OC + [c]1ccns1 | 453
- C-H: COC(CS)Cc1c[c]ns1 + hydrogen atom ([H]) | 462
- C-H: COC(CS)Cc1[c]cns1 + hydrogen atom ([H]) | 487

**COC(F)(CO)C(=O)n1ncnn1**

- C-C: CO[C](F)C(=O)n1ncnn1 + [CH2]O | 332
- C-O: methyl radical ([CH3]) + [O]C(F)(CO)C(=O)n1ncnn1 | 352
- C-C: CO[C](F)CO + O=[C]n1ncnn1 | 357
- C-O: methoxy radical (C[O]) + O=C([C](F)CO)n1ncnn1 | 358
- C-N: COC(F)([C]=O)CO + C1=N[N]N=N1 | 391
- C-H: COC(F)([CH]O)C(=O)n1ncnn1 + hydrogen atom ([H]) | 394
- C-O: [CH2]C(F)(OC)C(=O)n1ncnn1 + hydroxyl radical ([OH]) | 402
- C-H: [CH2]OC(F)(CO)C(=O)n1ncnn1 + hydrogen atom ([H]) | 415
- C-F: CO[C](CO)C(=O)n1ncnn1 + fluorine atom ([F]) | 422
- O-H: COC(F)(C[O])C(=O)n1ncnn1 + hydrogen atom ([H]) | 449
- C-H: COC(F)(CO)C(=O)n1n[c]nn1 + hydrogen atom ([H]) | 510

**COC(F)(F)c1ccc(C#N)c(N=CC2(N(C)C)CCC(F)O2)c1**

- C-N: COC(F)(F)c1ccc(C#N)c(N=C[C]2CCC(F)O2)c1 + C[N]C | 267
- C-N: C[N]C1(C=Nc2cc(C(F)(F)OC)ccc2C#N)CCC(F)O1 + methyl radical ([CH3]) | 328
- C-C: [CH]=Nc1cc(C(F)(F)OC)ccc1C#N + CN(C)[C]1CCC(F)O1 | 364
- C-O: methyl radical ([CH3]) + CN(C)C1(C=Nc2cc(C([O])(F)F)ccc2C#N)CCC(F)O1 | 376
- C-O: methoxy radical (C[O]) + CN(C)C1(C=Nc2cc([C](F)F)ccc2C#N)CCC(F)O1 | 389
- C-N: COC(F)(F)c1c[c]c(C#N)cc1 + CN(C)C1(C=[N])CCC(F)O1 | 395
- C-H: [CH2]N(C)C1(C=Nc2cc(C(F)(F)OC)ccc2C#N)CCC(F)O1 + hydrogen atom ([H]) | 398
- C-H: COC(F)(F)c1ccc(C#N)c(N=CC2(N(C)C)[CH]CC(F)O2)c1 + hydrogen atom ([H]) | 411
- C-H: COC(F)(F)c1ccc(C#N)c(N=[C]C2(N(C)C)CCC(F)O2)c1 + hydrogen atom ([H]) | 412
- C-H: [CH2]OC(F)(F)c1ccc(C#N)c(N=CC2(N(C)C)CCC(F)O2)c1 + hydrogen atom ([H]) | 421
- C-H: COC(F)(F)c1ccc(C#N)c(N=CC2(N(C)C)CC[C](F)O2)c1 + hydrogen atom ([H]) | 424
- C-H: COC(F)(F)c1ccc(C#N)c(N=CC2(N(C)C)C[CH]C(F)O2)c1 + hydrogen atom ([H]) | 424
- C-C: CO[C](F)F + CN(C)C1(C=Nc2c[c]ccc2C#N)CCC(F)O1 | 450
- C-F: CO[C](F)c1ccc(C#N)c(N=CC2(N(C)C)CCC(F)O2)c1 + fluorine atom ([F]) | 473
- C-H: COC(F)(F)c1c[c]c(C#N)c(N=CC2(N(C)C)CCC(F)O2)c1 + hydrogen atom ([H]) | 481
- C-H: COC(F)(F)c1[c]cc(C#N)c(N=CC2(N(C)C)CCC(F)O2)c1 + hydrogen atom ([H]) | 482
- C-H: COC(F)(F)c1[c]c(N=CC2(N(C)C)CCC(F)O2)c(C#N)cc1 + hydrogen atom ([H]) | 484
- C-F: COC(F)(F)c1ccc(C#N)c(N=CC2(N(C)C)CC[CH]O2)c1 + fluorine atom ([F]) | 498
- C-C: COC(F)(F)c1cc[c]c(N=CC2(N(C)C)CCC(F)O2)c1 + [C]#N | 565

**COC(F)(F)n1cccc1**

- C-N: CO[C](F)F + C1=C[N]C=C1 | 363
- C-O: methyl radical ([CH3]) + [O]C(F)(F)n1cccc1 | 368
- C-O: methoxy radical (C[O]) + F[C](F)n1cccc1 | 415
- C-H: [CH2]OC(F)(F)n1cccc1 + hydrogen atom ([H]) | 420
- C-H: COC(F)(F)n1c[c]cc1 + hydrogen atom ([H]) | 500
- C-H: COC(F)(F)n1[c]ccc1 + hydrogen atom ([H]) | 506
- C-F: CO[C](F)n1cccc1 + fluorine atom ([F]) | 508

**COC(F)(Oc1nnc(OC(N)=O)s1)P(C)C**

- C-O: CO[C](F)P(C)C + NC(=O)Oc1nnc([O])s1 | 265
- C-O: COC(F)(Oc1nnc([O])s1)P(C)C + N[C]=O | 281
- C-O: methyl radical ([CH3]) + CP(C)C([O])(F)Oc1nnc(OC(N)=O)s1 | 298
- C-P: CO[C](F)Oc1nnc(OC(N)=O)s1 + C[P]C | 306
- C-P: COC(F)(Oc1nnc(OC(N)=O)s1)[P]C + methyl radical ([CH3]) | 322
- C-O: methoxy radical (C[O]) + CP(C)[C](F)Oc1nnc(OC(N)=O)s1 | 392
- C-H: [CH2]P(C)C(F)(OC)Oc1nnc(OC(N)=O)s1 + hydrogen atom ([H]) | 416
- C-H: [CH2]OC(F)(Oc1nnc(OC(N)=O)s1)P(C)C + hydrogen atom ([H]) | 417
- C-O: COC(F)(Oc1nn[c]s1)P(C)C + NC([O])=O | 419
- C-N: COC(F)(Oc1nnc(O[C]=O)s1)P(C)C + amino radical ([NH2]) | 454
- N-H: COC(F)(Oc1nnc(OC([NH])=O)s1)P(C)C + hydrogen atom ([H]) | 483
- C-F: CO[C](Oc1nnc(OC(N)=O)s1)P(C)C + fluorine atom ([F]) | 492

**COC(N)(OCC(F)(F)F)c1nnn[nH]1**

- C-O: methoxy radical (C[O]) + N[C](OCC(F)(F)F)c1nnn[nH]1 | 336
- C-O: CO[C](N)c1nnn[nH]1 + [O]CC(F)(F)F | 337
- C-N: CO[C](OCC(F)(F)F)c1nnn[nH]1 + amino radical ([NH2]) | 357
- C-O: methyl radical ([CH3]) + NC([O])(OCC(F)(F)F)c1nnn[nH]1 | 360
- C-O: COC(N)([O])c1nnn[nH]1 + [CH2]C(F)(F)F | 360
- C-C: [CH2]OC(N)(OC)c1nnn[nH]1 + F[C](F)F | 408
- C-H: COC(N)(O[CH]C(F)(F)F)c1nnn[nH]1 + hydrogen atom ([H]) | 413
- C-H: [CH2]OC(N)(OCC(F)(F)F)c1nnn[nH]1 + hydrogen atom ([H]) | 416
- N-H: COC([NH])(OCC(F)(F)F)c1nnn[nH]1 + hydrogen atom ([H]) | 442
- C-C: CO[C](N)OCC(F)(F)F + [c]1nnn[nH]1 | 461
- N-H: COC(N)(OCC(F)(F)F)C1=NN=N[N]1 + hydrogen atom ([H]) | 476
- C-F: COC(N)(OC[C](F)F)c1nnn[nH]1 + fluorine atom ([F]) | 534